# Electron affinities of radicals (calculated, gas phase, 298.15 K, ±0.5 kcal/mol)

{"radical": "CC[C](C#N)c1ccco1", "anion": "CC[C-](C#N)c1ccco1", "electron_affinity_kcal_per_mol": 37.9}